Computed reaction energies (isolated molecules, 298.15 K, ±0.6 kcal/mol)

reaction: reaction enthalpy (kcal/mol); ΔG (kcal/mol)
- CCCC(Br)CCC(C)C + chlorine (ClCl) ⇌ CCCC(Br)CCC(C)(C)Cl + hydrogen chloride (Cl): -34.1; -32.5
- N#CC=NN + methane (C) ⇌ C=NN + acetonitrile (CC#N): 4.0; 2.9
- C=CCCCCC[N+](=O)[O-] + chlorine (ClCl) ⇌ C=CCC(Cl)CCC[N+](=O)[O-] + hydrogen chloride (Cl): -32.0; -30.8
- C=CN(C)COC(C)=O + hydrogen chloride (Cl) ⇌ CC(=O)OCN(C)CCCl: -8.1; 1.9